Computed positions (nm), relaxed molecules. Atoms in the order of the SMILES, hydrogens last

# O=C(C(=O)C1CC1)c1ccc(Cl)cc1

Bonds of each atom but hydrogen, with their lengths:
O1: C2 0.1215
C2: O1 0.1215, C3 0.1536, C8 0.1484
C3: C2 0.1536, O4 0.1214, C5 0.1474
O4: C3 0.1214
C5: C3 0.1474, C6 0.1519, C7 0.1515, H15 0.1077
C6: C5 0.1519, C7 0.1482, H16 0.1079, H17 0.1078
C7: C5 0.1515, C6 0.1482, H18 0.1079, H19 0.1078
C8: C2 0.1484, C9 0.1398, C14 0.1396
C9: C8 0.1398, C10 0.1384, H20 0.1081
C10: C9 0.1384, C11 0.1391, H21 0.1080
C11: C10 0.1391, Cl12 0.1727, C13 0.1387
Cl12: C11 0.1727
C13: C11 0.1387, C14 0.1389, H22 0.1080
C14: C8 0.1396, C13 0.1389, H23 0.1078

Double bonds: O1=C2, C3=O4
Aromatic bonds: C8:C9, C8:C14, C9:C10, C10:C11, C11:C13, C13:C14

{"atoms": ["O", "C", "C", "O", "C", "C", "C", "C", "C", "C", "C", "Cl", "C", "C", "H", "H", "H", "H", "H", "H", "H", "H", "H"],
 "positions": [[0.1992, 0.0366, 0.0763], [0.0925, 0.0115, 0.0238], [0.0218, 0.1257, -0.0508], [-0.0437, 0.1025, -0.1504], [0.0453, 0.2614, 0.0016], [-0.0703, 0.3588, -0.0133], [0.0487, 0.3733, -0.1005], [0.0332, -0.1245, 0.0258], [0.1134, -0.2293, 0.072], [0.0633, -0.3581, 0.0803], [-0.0688, -0.3814, 0.0433], [-0.1323, -0.5417, 0.0538], [-0.1504, -0.2788, -0.0019], [-0.0989, -0.1501, -0.0112], [0.1088, 0.2693, 0.0882], [-0.1596, 0.3182, -0.0582], [-0.0846, 0.4289, 0.0673], [0.0387, 0.3422, -0.2033], [0.118, 0.4536, -0.081], [0.2153, -0.2079, 0.1011], [0.1247, -0.4398, 0.1152], [-0.2526, -0.2997, -0.03], [-0.1616, -0.0704, -0.0479]]}

# CC(C)[C@@H](Br)CCN(C)C

Bonds of each atom but hydrogen, with their lengths:
C1: C2 0.1522, H11 0.1089, H12 0.1090, H13 0.1090
C2: C1 0.1522, C3 0.1522, C4 0.1525, H14 0.1098
C3: C2 0.1522, H15 0.1091, H16 0.1090, H17 0.1090
C4: C2 0.1525, Br5 0.1973, C6 0.1518, H18 0.1087
Br5: C4 0.1973
C6: C4 0.1518, C7 0.1522, H19 0.1094, H20 0.1090
C7: C6 0.1522, N8 0.1456, H21 0.1090, H22 0.1103
N8: C7 0.1456, C9 0.1451, C10 0.1452
C9: N8 0.1451, H23 0.1101, H24 0.1089, H25 0.1089
C10: N8 0.1452, H26 0.1089, H27 0.1089, H28 0.1102

C4 [C@@H]: H18, Br5, C6 clockwise seen from C2

{"atoms": ["C", "C", "C", "C", "Br", "C", "C", "N", "C", "C", "H", "H", "H", "H", "H", "H", "H", "H", "H", "H", "H", "H", "H", "H", "H", "H", "H", "H"],
 "positions": [[0.0855, -0.1599, 0.2622], [0.1174, -0.145, 0.1141], [0.1693, -0.2755, 0.0555], [0.0028, -0.0869, 0.0319], [-0.1517, -0.2096, 0.0285], [-0.0444, 0.0498, 0.0781], [-0.1343, 0.1196, -0.0229], [-0.0723, 0.1335, -0.1539], [-0.1718, 0.1709, -0.2527], [0.0348, 0.2315, -0.152], [0.0587, -0.0648, 0.308], [0.1722, -0.1992, 0.3152], [0.0027, -0.2293, 0.2767], [0.1969, -0.07, 0.1038], [0.2613, -0.3056, 0.1058], [0.1905, -0.2654, -0.0509], [0.0961, -0.3553, 0.0679], [0.0312, -0.0815, -0.0729], [0.0447, 0.1102, 0.0976], [-0.0979, 0.0413, 0.1727], [-0.2251, 0.0606, -0.0354], [-0.1644, 0.2179, 0.0171], [-0.2181, 0.2684, -0.2308], [-0.2502, 0.0954, -0.256], [-0.1253, 0.1767, -0.351], [0.1146, 0.2001, -0.0849], [0.077, 0.2411, -0.2519], [-0.0004, 0.3308, -0.1197]]}